Conformers (computed, isolated molecules, atoms numbered as in the SMILES, hydrogens last, from a machine-learned potential, ±0.1 kcal/mol)

c1ccc(NC[C@@H]2CC[C@@H]3CNCC[C@H]3C2)cc1:

conformer,shape,ΔE (kcal/mol)
1,C3-C4-N5-C6 -19°; C4-N5-C6-C7 -175°; N5-C6-C7-C8 -64°; C6 on C7 axial; C11 on C10 equatorial; C14 on C15 equatorial; C9 on C10 equatorial; C16 on C15 equatorial,0.00
2,C3-C4-N5-C6 25°; C4-N5-C6-C7 63°; N5-C6-C7-C8 -174°; C6 on C7 axial; C11 on C10 equatorial; C14 on C15 equatorial; C9 on C10 equatorial; C16 on C15 equatorial,0.10
3,C3-C4-N5-C6 165°; C4-N5-C6-C7 -172°; N5-C6-C7-C8 -170°; C6 on C7 axial; C11 on C10 equatorial; C14 on C15 equatorial; C9 on C10 equatorial; C16 on C15 equatorial,0.42
4,C3-C4-N5-C6 -146°; C4-N5-C6-C7 90°; N5-C6-C7-C8 -63°; C6 on C7 axial; C11 on C10 equatorial; C14 on C15 equatorial; C9 on C10 equatorial; C16 on C15 equatorial,0.80
5,C3-C4-N5-C6 16°; C4-N5-C6-C7 179°; N5-C6-C7-C8 61°; C6 on C7 axial; C11 on C10 equatorial; C14 on C15 equatorial; C9 on C10 equatorial; C16 on C15 equatorial,3.17

c1ccc(NC[C@@H]2CC[C@H]3CNCC[C@@H]3C2)cc1:

conformer,shape,ΔE (kcal/mol)
1,C3-C4-N5-C6 23°; C4-N5-C6-C7 63°; N5-C6-C7-C8 -175°; C6 on C7 equatorial; C11 on C10 equatorial; C14 on C15 equatorial; C9 on C10 equatorial; C16 on C15 equatorial,0.00
2,C3-C4-N5-C6 163°; C4-N5-C6-C7 -178°; N5-C6-C7-C8 -64°; C6 on C7 equatorial; C11 on C10 equatorial; C14 on C15 equatorial; C9 on C10 equatorial; C16 on C15 equatorial,0.49
3,C3-C4-N5-C6 -16°; C4-N5-C6-C7 -178°; N5-C6-C7-C8 65°; C6 on C7 equatorial; C11 on C10 equatorial; C14 on C15 equatorial; C9 on C10 equatorial; C16 on C15 equatorial,1.23
4,C3-C4-N5-C6 -157°; C4-N5-C6-C7 84°; N5-C6-C7-C8 -62°; C6 on C7 equatorial; C11 on C10 equatorial; C14 on C15 equatorial; C9 on C10 equatorial; C16 on C15 equatorial,1.45
5,C3-C4-N5-C6 23°; C4-N5-C6-C7 83°; N5-C6-C7-C8 61°; C6 on C7 equatorial; C11 on C10 equatorial; C14 on C15 equatorial; C9 on C10 equatorial; C16 on C15 equatorial,1.58

c1ccc(NC[C@@H]2CC[C@H]3CNCC[C@H]3C2)cc1:

conformer,shape,ΔE (kcal/mol)
1,C3-C4-N5-C6 -156°; C4-N5-C6-C7 61°; N5-C6-C7-C8 -179°,0.00
2,C3-C4-N5-C6 164°; C4-N5-C6-C7 -176°; N5-C6-C7-C8 -63°,0.56
3,C3-C4-N5-C6 165°; C4-N5-C6-C7 -173°; N5-C6-C7-C8 -170°,0.77

O/N=C/[C@@H]1Cc2ccc(Cc3ccccc3)cc2[C@@H](B(O)O)C1:

conformer,shape,ΔE (kcal/mol)
1,H24-O1-N2-C3 180°; N2-C3-C4-C5 -116°; C8-C9-C10-C11 -84°; C9-C10-C11-C12 90°; C18-C19-B20-O21 -10°,0.00
2,H24-O1-N2-C3 -180°; N2-C3-C4-C5 3°; C8-C9-C10-C11 134°; C9-C10-C11-C12 109°; C18-C19-B20-O21 98°,4.27
3,H24-O1-N2-C3 180°; N2-C3-C4-C5 2°; C8-C9-C10-C11 74°; C9-C10-C11-C12 -133°; C18-C19-B20-O21 122°,4.37
4,H24-O1-N2-C3 -180°; N2-C3-C4-C5 4°; C8-C9-C10-C11 85°; C9-C10-C11-C12 -170°; C18-C19-B20-O21 104°,4.58
5,H24-O1-N2-C3 0°; N2-C3-C4-C5 121°; C8-C9-C10-C11 -132°; C9-C10-C11-C12 65°; C18-C19-B20-O21 -94°,7.29

O/N=C\[C@@H]1Cc2ccc(Cc3ccccc3)cc2[C@@H](B(O)O)C1:

conformer,shape,ΔE (kcal/mol)
1,H24-O1-N2-C3 179°; N2-C3-C4-C5 -144°; C8-C9-C10-C11 145°; C9-C10-C11-C12 110°; C18-C19-B20-O21 -17°,0.00
2,H24-O1-N2-C3 -177°; N2-C3-C4-C5 -81°; C8-C9-C10-C11 40°; C9-C10-C11-C12 -115°; C18-C19-B20-O21 -11°,0.06
3,H24-O1-N2-C3 -177°; N2-C3-C4-C5 -82°; C8-C9-C10-C11 83°; C9-C10-C11-C12 -103°; C18-C19-B20-O21 172°,2.67
4,H24-O1-N2-C3 -179°; N2-C3-C4-C5 67°; C8-C9-C10-C11 120°; C9-C10-C11-C12 134°; C18-C19-B20-O21 142°,5.23
5,H24-O1-N2-C3 179°; N2-C3-C4-C5 -163°; C8-C9-C10-C11 158°; C9-C10-C11-C12 102°; C18-C19-B20-O21 89°,8.28

O/N=C\[C@@H]1Cc2ccc(Cc3ccccc3)cc2[C@H](B(O)O)C1:

conformer,shape,ΔE (kcal/mol)
1,H24-O1-N2-C3 -178°; N2-C3-C4-C5 -76°; C8-C9-C10-C11 93°; C9-C10-C11-C12 92°; C18-C19-B20-O21 -174°,0.00
2,H24-O1-N2-C3 179°; N2-C3-C4-C5 -168°; C8-C9-C10-C11 112°; C9-C10-C11-C12 -69°; C18-C19-B20-O21 -172°,0.90
3,H24-O1-N2-C3 178°; N2-C3-C4-C5 -158°; C8-C9-C10-C11 87°; C9-C10-C11-C12 88°; C18-C19-B20-O21 -74°,1.24
4,H24-O1-N2-C3 -178°; N2-C3-C4-C5 -84°; C8-C9-C10-C11 86°; C9-C10-C11-C12 83°; C18-C19-B20-O21 162°,1.84
5,H24-O1-N2-C3 180°; N2-C3-C4-C5 65°; C8-C9-C10-C11 114°; C9-C10-C11-C12 -54°; C18-C19-B20-O21 -22°,3.28